**Calculated proton affinities (isolated molecules, 298.15 K, ±2 kJ/mol)**

COC(CN)CC(=O)O

| ion formed | atom | proton affinity (kJ/mol) |
| --- | --- | --- |
| COC(C[NH3+])CC(=O)O | N | 969.7 |

COC(CN)CN(C)C

| ion formed | atom | proton affinity (kJ/mol) |
| --- | --- | --- |
| COC(CN)C[NH+](C)C | N | 1023.5 |
| COC(C[NH3+])CN(C)C | N | 1000.9 |

COC(CN)CSC

| ion formed | atom | proton affinity (kJ/mol) |
| --- | --- | --- |
| COC(C[NH3+])CSC | N | 966.1 |
| COC(CN)C[SH+]C | S | 875.6 |

COC(CN)Cc1ccc(N)cc1

| ion formed | atom | proton affinity (kJ/mol) |
| --- | --- | --- |
| COC(C[NH3+])Cc1ccc(N)cc1 | N | 986.1 |
| COC(CN)Cc1ccc([NH3+])cc1 | N | 900.5 |